Relaxed molecules: computed positions (Å); atoms in the order of the SMILES, hydrogens last

OC/C=C(/O)CC(F)(F)F

17
OC/C=C(/O)CC(F)(F)F
O 0.732 -2.050 -1.568
C -0.131 -0.928 -1.701
C 0.525 0.341 -1.263
C 0.229 1.023 -0.153
O 0.889 2.152 0.241
C -0.844 0.683 0.837
C -0.364 -0.249 1.921
F 0.689 0.229 2.583
F -1.334 -0.476 2.813
F -0.005 -1.445 1.422
H 0.969 -2.117 -0.640
H -1.064 -1.097 -1.161
H -0.369 -0.878 -2.762
H 1.347 0.694 -1.879
H 1.609 2.321 -0.373
H -1.694 0.204 0.361
H -1.186 1.595 1.321

Double bond: C3=C4

C3=C4 E: C2 and O5 on opposite sides

CONC(=O)NC(C)=O

17
CONC(=O)NC(C)=O
C -2.503 1.885 1.122
O -2.342 0.947 0.060
N -0.996 0.646 -0.087
C -0.549 -0.420 0.630
O -1.085 -0.897 1.602
N 0.703 -0.919 0.203
C 1.385 -0.661 -0.960
C 2.674 -1.420 -1.127
O 0.994 0.130 -1.799
H -2.165 1.452 2.062
H -1.955 2.802 0.906
H -3.569 2.085 1.165
H -0.641 0.769 -1.028
H 1.054 -1.629 0.823
H 2.654 -1.921 -2.091
H 3.491 -0.703 -1.141
H 2.850 -2.148 -0.340

Double bonds: C4=O5, C7=O9

C=C[C@@H](O/C=C\F)c1ccc(C(F)(F)F)cc1

27
C=C[C@@H](O/C=C\F)c1ccc(C(F)(F)F)cc1
C -0.674 1.242 3.123
C -0.918 0.425 2.101
C 0.161 -0.264 1.321
O -0.029 -1.677 1.338
C 0.158 -2.255 2.551
C -0.028 -3.556 2.744
F -0.426 -4.364 1.751
C 0.175 0.179 -0.124
C -0.001 -0.723 -1.170
C 0.031 -0.278 -2.485
C 0.240 1.068 -2.760
C 0.258 1.519 -4.189
F -0.946 1.384 -4.765
F 1.115 0.796 -4.923
F 0.613 2.800 -4.314
C 0.412 1.976 -1.722
C 0.377 1.529 -0.409
H -1.473 1.736 3.655
H 0.340 1.444 3.447
H -1.932 0.222 1.774
H 1.134 -0.032 1.771
H 0.469 -1.631 3.378
H 0.126 -4.047 3.690
H -0.156 -1.769 -0.953
H -0.100 -0.980 -3.297
H 0.574 3.022 -1.937
H 0.502 2.236 0.401

Double bonds: C1=C2, C5=C6
Aromatic bonds: C8:C9, C8:C17, C9:C10, C10:C11, C11:C16, C16:C17

C3 [C@@H]: H21, O4, C8 clockwise seen from C2
C5=C6 Z: O4 and F7 on the same side

Nc1ccc(-c2ccncc2)s1

20
Nc1ccc(-c2ccncc2)s1
N 1.225 -3.448 -2.022
C 0.573 -2.314 -1.544
C -0.684 -1.865 -1.847
C -1.042 -0.717 -1.092
C -0.069 -0.297 -0.226
C -0.081 0.840 0.685
C -1.067 1.829 0.598
C -1.046 2.890 1.489
N -0.127 3.050 2.448
C 0.814 2.107 2.523
C 0.881 1.003 1.684
S 1.313 -1.345 -0.326
H 2.222 -3.339 -2.121
H 0.820 -3.795 -2.877
H -1.322 -2.339 -2.576
H -1.998 -0.224 -1.185
H -1.832 1.785 -0.163
H -1.804 3.661 1.426
H 1.556 2.238 3.300
H 1.669 0.276 1.821

Aromatic bonds: C2:C3, C2:S12, C3:C4, C4:C5, C5:S12, C6:C7, C6:C11, C7:C8, C8:N9, N9:C10, C10:C11

O=C(Cc1ccco1)OCc1ccncc1

27
O=C(Cc1ccco1)OCc1ccncc1
O 1.739 0.881 2.779
C 0.774 0.387 2.260
C -0.564 0.183 2.940
C -1.720 0.261 2.015
C -2.640 -0.639 1.588
C -3.464 0.048 0.639
C -2.979 1.310 0.566
O -1.915 1.462 1.401
O 0.753 -0.080 1.004
C 1.957 0.098 0.259
C 1.675 -0.213 -1.181
C 0.385 -0.314 -1.686
C 0.220 -0.572 -3.044
N 1.227 -0.729 -3.905
C 2.461 -0.630 -3.405
C 2.735 -0.378 -2.068
H -0.549 -0.803 3.403
H -0.630 0.922 3.737
H -2.714 -1.664 1.902
H -4.302 -0.344 0.091
H -3.263 2.181 0.005
H 2.732 -0.558 0.657
H 2.301 1.126 0.376
H -0.475 -0.202 -1.043
H -0.776 -0.656 -3.458
H 3.272 -0.762 -4.109
H 3.760 -0.315 -1.727

Double bond: O1=C2
Aromatic bonds: C4:C5, C4:O8, C5:C6, C6:C7, C7:O8, C11:C12, C11:C16, C12:C13, C13:N14, N14:C15, C15:C16

NC(=O)/C=C/B(O)O

14
NC(=O)/C=C/B(O)O
N 1.834 -2.323 0.384
C 1.736 -0.999 0.083
O 2.709 -0.315 -0.169
C 0.340 -0.470 0.086
C 0.083 0.809 -0.206
B -1.361 1.390 -0.214
O -2.392 0.554 0.119
O -1.515 2.702 -0.554
H 1.030 -2.873 0.614
H 2.746 -2.738 0.420
H -0.466 -1.153 0.329
H 0.935 1.438 -0.443
H -3.264 0.950 0.095
H -2.415 3.030 -0.544

Double bonds: C2=O3, C4=C5

C4=C5 E: C2 and B6 on opposite sides